**Reaction thermochemistry (calculated, isolated molecules, 298.15 K, ±3 kJ/mol)**

reaction,type,reaction enthalpy (kJ/mol)
BrC1CCC(c2cccs2)CC1 + chlorine (ClCl) = Clc1ccsc1C1CCC(Br)CC1 + hydrogen chloride (Cl),chlorination of the aromatic ring,-119
SCC=Cc1ccccc1 + nitric acid (O[N+](=O)[O-]) = O=[N+]([O-])c1cccc(C=CCS)c1 + water (O),nitration of the aromatic ring with nitric acid,-127
OCCOCCCl + water (O) = OCCOCCO + hydrogen chloride (Cl),exchange of chlorine for hydroxyl,18